**Geometry (calculated, isolated molecules, Å, at the energy minimum)**

41
C17H19N5
C 1.90 1.63 -0.52
C 1.00 0.83 -1.20
N -5.15 -1.03 1.51
N -1.43 0.35 -1.46
H -3.68 -1.48 4.18
N 0.74 -1.46 -2.17
H -3.37 -1.21 -0.88
H 1.19 -3.48 -2.70
N -5.15 -1.34 2.78
H 1.59 2.63 -0.24
H -1.33 0.26 2.72
H -1.05 -1.47 2.78
C 3.99 3.34 0.84
C 2.76 -2.30 -1.68
N -3.88 -1.27 3.21
H -2.19 0.64 -2.07
C -1.98 0.22 -0.10
H -4.07 0.39 -0.65
C -3.39 -0.35 -0.21
H -0.25 -1.41 -2.34
H -2.04 1.21 0.38
C -0.36 1.34 -1.61
C 1.42 -0.46 -1.53
C -3.87 -0.75 1.14
C -1.09 -0.66 0.78
H 3.10 3.89 0.59
C 3.60 -0.10 -0.54
C 2.71 -0.94 -1.21
H -0.57 2.26 -1.05
C -1.57 -0.68 2.23
C 3.20 1.19 -0.19
H -0.32 1.61 -2.66
H 4.77 3.87 1.36
H 3.60 -2.97 -1.61
H 5.09 1.57 0.79
C 4.16 2.05 0.52
C -3.04 -0.90 2.22
C 1.55 -2.57 -2.24
H 4.59 -0.44 -0.28
H -0.06 -0.31 0.74
H -1.11 -1.68 0.37
SMILES: C=Cc1cc(CN[C@@H]2CCc3[nH]nnc3C2)c2[nH]ccc2c1

40
C11H20BF2N3O3
B -0.11 -2.45 -0.03
O -0.65 1.32 -2.62
N 1.26 -0.28 -3.66
H -2.11 1.60 1.42
H 2.38 1.20 -0.38
C 2.12 0.78 0.59
H 1.79 -1.84 0.93
H -0.18 -1.11 -2.32
F 3.14 -0.03 0.99
C 0.93 -0.44 3.14
H -3.59 -4.48 -1.83
H 1.49 -0.94 -1.72
O -1.50 -2.22 -0.03
H -0.26 -4.09 -1.06
C -0.57 2.16 0.03
C -1.24 2.25 1.39
H 1.77 -1.10 -3.95
H -0.55 1.92 2.17
H 0.59 -1.25 3.79
C 0.80 -1.46 0.73
H -0.91 4.25 1.63
H 0.69 0.51 3.62
H 0.32 2.78 0.02
O 0.40 -3.53 -0.65
H -0.84 -0.54 1.85
H 2.01 -0.50 3.05
H -1.11 0.13 -0.44
C 0.72 -0.48 -2.34
H -2.17 3.70 2.49
N -1.71 3.62 1.59
H -0.23 2.08 -3.03
F 2.08 1.80 1.49
H -1.26 2.57 -0.71
N 0.40 0.82 -1.76
C 0.25 -0.55 1.80
C -2.27 -3.04 -0.69
C -2.94 -3.82 -1.30
C 0.78 0.07 0.55
C -0.20 0.74 -0.41
H 0.51 -0.14 -4.32
SMILES: C#COB(O)[C@@H]1[C@@H](C)[C@]1(C(F)F)[C@@H](CCN)N(O)CN

45
C17H24N4
H -4.49 -2.44 1.61
C 3.14 -0.57 -0.46
N -4.27 -1.04 3.23
H -4.96 -0.40 2.86
H 4.78 -1.60 -1.41
H -1.78 -2.71 0.52
C 2.66 1.64 -1.28
H -0.18 1.22 -0.94
C 3.93 2.62 -3.05
C -2.43 -1.98 0.04
C 3.12 3.71 -2.89
H 1.32 -0.09 1.34
H -1.36 -1.35 3.27
C -3.72 -1.86 2.14
C -1.94 -0.10 1.77
H -0.24 -0.25 2.89
C 4.20 -0.69 -1.39
C -1.67 -1.35 -1.12
H 0.39 -0.94 -1.61
H 1.23 1.66 1.04
C -0.16 0.49 -0.12
H -1.59 -2.10 -1.91
H -3.04 -2.59 2.59
C 3.72 1.52 -2.21
C -1.31 0.91 0.80
C -2.97 -1.02 1.11
H -2.13 1.29 0.19
C 4.49 0.33 -2.26
H -4.75 -1.63 3.90
C 1.21 0.68 0.57
N -0.92 -0.88 2.48
C 2.36 0.56 -0.39
C -0.26 -0.91 -0.73
H -2.23 -0.51 -1.54
H -0.97 1.77 1.39
H 2.93 -1.39 0.21
N 1.90 2.77 -1.18
H 0.14 -1.63 -0.02
N 2.12 3.78 -1.97
H 3.22 4.60 -3.50
H -3.29 -2.53 -0.35
H -3.70 -0.36 0.63
H -2.52 0.50 2.48
H 4.72 2.62 -3.79
H 5.29 0.24 -2.98
SMILES: NC[C@@H]1CCC[C@H](Cc2cccc3ccnnc23)C[C@@H]1N

45
C17H24N4
H 1.65 -1.32 0.39
H 0.04 -0.81 -2.85
H -2.60 -0.60 1.10
H -2.56 0.02 -2.03
C 0.67 2.03 3.03
H -1.52 -2.22 -1.99
C 0.06 2.55 1.87
H 2.25 -0.45 -2.44
H -0.59 -3.92 -0.58
C 1.92 -1.54 -0.64
C 0.20 -0.17 -1.98
H 3.00 -1.72 -0.64
C -2.60 -2.19 -0.14
H 3.32 0.82 -0.77
H -2.75 -3.27 -0.05
C 1.66 -0.31 -1.52
C -1.56 3.84 0.70
C -0.22 -2.90 -0.44
H 0.27 2.28 4.01
N -2.11 0.33 -1.18
C -1.30 -1.95 -0.95
H 1.74 -3.67 -0.74
H -0.54 -0.21 0.05
H -1.85 -1.89 1.75
H 1.11 -2.86 -2.15
H 2.26 0.82 3.78
N -2.65 -1.60 1.19
H -1.52 3.69 2.83
H -3.45 -1.80 -0.69
C 1.77 1.22 2.90
C -0.90 -0.47 -0.95
C 0.57 2.23 0.59
C -1.06 3.40 1.90
C 2.24 0.97 -0.89
H 2.10 1.80 -1.58
H 3.15 0.26 1.55
C 1.17 -2.80 -1.06
H -1.85 1.30 -1.35
H 0.07 0.86 -2.33
N 0.02 2.73 -0.55
C 1.69 1.36 0.46
C 2.27 0.90 1.62
H -2.42 4.49 0.64
H -0.11 -2.76 0.64
N -1.02 3.51 -0.50
SMILES: NC[C@@H]1CCC[C@H](Cc2cccc3ccnnc23)C[C@H]1N